Computed electron affinities of radicals (gas phase, 298.15 K, machine-learned potential, ±0.02 eV):

radical: anion | electron affinity (eV)
[C]#CCCC(=O)CO: [C-]#CCCC(=O)CO | 3.570
C#CC[CH]C(=O)CO: C#CC[CH-]C(=O)CO | 2.316
C#CCCC(=O)[CH]O: C#CCCC(=O)[CH-]O | 1.658
C#CCCC(=O)C[O]: C#CCCC(=O)C[O-] | 2.486